Bond lengths and angles (calculated, isolated molecules, atoms numbered as in the SMILES, hydrogens last)

O=S(=O)(NCBr)c1cccc(O)c1:

bond,length (Å)
O1=S2,1.426
S2=O3,1.423
S2-N4,1.647
N4-C5,1.414
C5-Br6,1.983
S2-C7,1.759
C7:C8,1.389
C8:C9,1.390
C9:C10,1.388
C10:C11,1.392
C11-O12,1.359
C11:C13,1.389
C13:C7,1.389
N4-H14,1.009
C5-H15,1.083
C5-H16,1.082
C8-H17,1.080
C9-H18,1.080
C10-H19,1.080
O12-H20,0.960
C13-H21,1.082

angle,value (degrees)
O1-S2-O3,122.9
O1-S2-N4,105.8
O1-S2-C7,107.8
O3-S2-N4,104.5
O3-S2-C7,108.2
N4-S2-C7,106.6
S2-N4-C5,121.9
N4-C5-Br6,114.8
S2-C7-C8,119.2
S2-C7-C13,118.8
C8-C7-C13,122.0
C7-C8-C9,118.3
C8-C9-C10,120.7
C9-C10-C11,119.9

O=S(=O)(NCBr)c1cccc(S)c1:

bond,length (Å)
O1=S2,1.425
S2=O3,1.423
S2-N4,1.647
N4-C5,1.415
C5-Br6,1.983
S2-C7,1.760
C7:C8,1.391
C8:C9,1.389
C9:C10,1.389
C10:C11,1.396
C11-S12,1.760
C11:C13,1.393
C13:C7,1.388
N4-H14,1.009
C5-H15,1.082
C5-H16,1.083
C8-H17,1.080
C9-H18,1.080
C10-H19,1.082
S12-H20,1.336
C13-H21,1.081

angle,value (degrees)
O1-S2-O3,123.0
O1-S2-N4,105.8
O1-S2-C7,107.7
O3-S2-N4,104.6
O3-S2-C7,108.2
N4-S2-C7,106.4
S2-N4-C5,121.8
N4-C5-Br6,114.8
S2-C7-C8,119.1
S2-C7-C13,118.8
C8-C7-C13,122.0
C7-C8-C9,118.4
C8-C9-C10,120.5
C9-C10-C11,120.5

O=S(=O)(NCC(F)(F)F)c1ccccc1:

bond,length (Å)
O1=S2,1.425
S2=O3,1.426
S2-N4,1.630
N4-C5,1.438
C5-C6,1.513
C6-F7,1.335
C6-F8,1.332
C6-F9,1.341
S2-C10,1.761
C10:C11,1.392
C11:C12,1.388
C12:C13,1.393
C13:C14,1.390
C14:C15,1.390
C15:C10,1.390
N4-H16,1.007
C5-H17,1.087
C5-H18,1.089
C11-H19,1.081
C12-H20,1.080
C13-H21,1.081
C14-H22,1.080
C15-H23,1.080

angle,value (degrees)
O1-S2-O3,122.9
O1-S2-N4,104.7
O1-S2-C10,107.6
O3-S2-N4,106.2
O3-S2-C10,107.3
N4-S2-C10,107.3
S2-N4-C5,123.9
N4-C5-C6,112.9
C5-C6-F7,110.3
C5-C6-F8,112.6
C5-C6-F9,110.9
F7-C6-F8,107.9
F7-C6-F9,107.7
F8-C6-F9,107.3

O=S(=O)(NCC1CC1)c1cccc(Br)c1:

bond,length (Å)
O1=S2,1.425
S2=O3,1.425
S2-N4,1.630
N4-C5,1.464
C5-C6,1.498
C6-C7,1.499
C7-C8,1.504
S2-C9,1.769
C9:C10,1.392
C10:C11,1.389
C11:C12,1.392
C12:C13,1.389
C13-Br14,1.886
C13:C15,1.388
C8-C6,1.505
C15:C9,1.392
N4-H16,1.012
C5-H17,1.097
C5-H18,1.089
C6-H19,1.081
C7-H20,1.078
C7-H21,1.080
C8-H22,1.079
C8-H23,1.081
C10-H24,1.080
C11-H25,1.080
C12-H26,1.080
C15-H27,1.080

angle,value (degrees)
O1-S2-O3,122.6
O1-S2-N4,106.2
O1-S2-C9,107.6
O3-S2-N4,106.8
O3-S2-C9,106.9
N4-S2-C9,105.5
S2-N4-C5,119.3
N4-C5-C6,109.5
C5-C6-C7,118.6
C5-C6-C8,118.4
C7-C6-C8,60.1
C6-C7-C8,60.1
C7-C8-C6,59.8
S2-C9-C10,119.6

O=S(=O)(NCC1CC1)c1cccc(CO)c1:

bond,length (Å)
O1=S2,1.426
S2=O3,1.426
S2-N4,1.633
N4-C5,1.465
C5-C6,1.498
C6-C7,1.505
C7-C8,1.504
S2-C9,1.767
C9:C10,1.390
C10:C11,1.391
C11:C12,1.390
C12:C13,1.394
C13-C14,1.503
C14-O15,1.418
C13:C16,1.391
C8-C6,1.499
C16:C9,1.392
N4-H17,1.012
C5-H18,1.097
C5-H19,1.088
C6-H20,1.081
C7-H21,1.079
C7-H22,1.081
C8-H23,1.080
C8-H24,1.079
C10-H25,1.080
C11-H26,1.081
C12-H27,1.083
C14-H28,1.094
C14-H29,1.093
O15-H30,0.958
C16-H31,1.081

angle,value (degrees)
O1-S2-O3,122.2
O1-S2-N4,106.9
O1-S2-C9,107.2
O3-S2-N4,106.0
O3-S2-C9,108.0
N4-S2-C9,105.4
S2-N4-C5,118.6
N4-C5-C6,109.2
C5-C6-C7,118.1
C5-C6-C8,118.8
C7-C6-C8,60.1
C6-C7-C8,59.7
C7-C8-C6,60.1
S2-C9-C10,119.7